## Reaction enthalpies from bond strengths, calculated (isolated molecules, 298.15 K, bond dissociation enthalpies in kJ/mol, machine-learned potential, ±2 kJ/mol)

COCC(C)CN + hydrogen chloride (Cl) → COCC(CN)CCl + hydrogen ([H][H]): ΔH 62 kJ/mol
  broken: C-H in COCC(C)CN 425, Cl-H in hydrogen chloride (Cl) 431
  formed: C-Cl in COCC(CN)CCl 359, H-H in hydrogen ([H][H]) 435

BrCc1ccccc1 + chloromethane (CCl) → methane (C) + Clc1ccccc1CBr: ΔH -22 kJ/mol
  broken: H-C in BrCc1ccccc1 473, C-Cl in chloromethane (CCl) 350
  formed: H-C in methane (C) 438, C-Cl in Clc1ccccc1CBr 407

CN(C)c1cccc(C(=O)NCC(N)=O)c1 + hydrogen ([H][H]) → NC(=O)CNC=O + dimethylaminobenzene (CN(C)c1ccccc1): ΔH 0 kJ/mol
  broken: C-C in CN(C)c1cccc(C(=O)NCC(N)=O)c1 432, H-H in hydrogen ([H][H]) 435
  formed: C-H in NC(=O)CNC=O 398, C-H in dimethylaminobenzene (CN(C)c1ccccc1) 469